**Calculated geometry of OCCc1cnoc1, C5H7NO2 (isolated molecules, Å, at the energy minimum)**

Rotational constants (GHz): 4.647, 1.326, 1.220

15
C5H7NO2
H 1.7710 0.9300 -0.0324
O -1.6778 2.0718 -0.6037
H 2.0764 -1.8311 0.3573
N -2.1119 1.6741 0.6552
C -1.5296 0.5262 0.8772
H 1.2907 -0.7391 1.5008
O 2.2626 0.1095 -0.1215
C 0.1565 -1.1066 -0.2997
H -0.3736 -1.9628 0.1213
C 1.4792 -0.9258 0.4390
H 0.3685 -1.3312 -1.3445
H -0.4432 1.3211 -2.0657
H -1.7240 0.0167 1.8071
C -0.8454 1.1344 -1.0853
C -0.6993 0.1128 -0.2048